Calculated isomers (isolated molecules, 298.15 K)

C9H16N2O3 (±0.2 kcal/mol):

isomer,ΔH relative to the lowest isomer listed (kcal/mol)
CC[C@@]1(C(N)=O)CC[C@H]1[C@@H](O)C(N)=O,0.0
CC[C@@]1(C(N)=O)CC[C@@H]1[C@@H](O)C(N)=O,0.5
CC[C@@]1(C(N)=O)CC[C@@H]1[C@H](O)C(N)=O,1.5
CC[C@@]1(C(N)=O)CC[C@H]1[C@H](O)C(N)=O,1.6

C7H10BrN (±0.19 kcal/mol):

isomer,ΔH relative to the lowest isomer listed (kcal/mol)
N#C[C@@H]1CCCC[C@H]1Br,0.0
N#C[C@@H]1CCCC[C@@H]1Br,0.3

C16H15N5S (±0.9 kcal/mol):

isomer,ΔH relative to the lowest isomer listed (kcal/mol)
CN(C)c1ccc2cc3nscc3cc2c1Nc1c[nH]cn1,0.0
Cc1ccc(/C=N/c2c[nH]c(SCc3ccccc3)n2)nn1,12.4

C4H5BrF2O (±0.18 kcal/mol):

isomer,ΔH relative to the lowest isomer listed (kcal/mol)
FC(F)CO/C=C\Br,0.0
FC(F)CO/C=C/Br,0.1

C15H14OS (±0.3 kcal/mol):

isomer,ΔH relative to the lowest isomer listed (kcal/mol)
C=C[C@@H](S/C=C\c1ccco1)c1ccccc1,0.0
C=C[C@@H](S/C=C/c1ccco1)c1ccccc1,0.1

C3H9OPSi (±0.3 kcal/mol):

isomer,ΔH relative to the lowest isomer listed (kcal/mol)
CC(=O)C[P@@H][SiH3],0.0
CC(=O)[P@@H]C[SiH3],2.3
[SiH3][P@@H]C[C@@H]1CO1,30.1

C8H10N2O2 (±0.2 kcal/mol):

isomer,ΔH relative to the lowest isomer listed (kcal/mol)
C=C(OC)c1[nH]ccc1/C=N/O,0.0
C=C(OC)c1[nH]ccc1/C=N\O,0.6

C7H7F2N3O3 (±0.7 kcal/mol):

isomer,ΔH relative to the lowest isomer listed (kcal/mol)
COC(=O)n1nc(C(F)F)nc1CC=O,0.0
COC(=O)C(F)(F)c1[nH]nnc1CC=O,19.0